# Electron affinities of radicals, calculated (isolated molecules, 298.15 K, from a machine-learned potential, ±0.6 kcal/mol)

radical	anion	electron affinity (kcal/mol)
[NH]c1nc(=O)[nH]cc1-c1ccc([N+](=O)[O-])cc1	[NH-]c1nc(=O)[nH]cc1-c1ccc([N+](=O)[O-])cc1	85.2
NC1=NC(=O)[N]C=C1c1ccc([N+](=O)[O-])cc1	Nc1nc(=O)[n-]cc1-c1ccc([N+](=O)[O-])cc1	84.2
[C]#CCC(=O)Nc1cccc(C#N)c1	[C-]#CCC(=O)Nc1cccc(C#N)c1	91.0
C#C[CH]C(=O)Nc1cccc(C#N)c1	C#C[CH-]C(=O)Nc1cccc(C#N)c1	59.3
C#CCC(=O)[N]c1cccc(C#N)c1	C#CCC(=O)[N-]c1cccc(C#N)c1	77.2
O=C([N]c1c[nH]cn1)N(C1CCCOC1)C(F)(F)F	O=C([N-]c1c[nH]cn1)N(C1CCCOC1)C(F)(F)F	66.1
O=C(NC1=C[N]C=N1)N(C1CCCOC1)C(F)(F)F	O=C(Nc1c[n-]cn1)N(C1CCCOC1)C(F)(F)F	63.6
CC(C)(C)C1[CH]C(=O)N(C2CC2)C1	CC(C)(C)C1[CH-]C(=O)N(C2CC2)C1	37.5